Computed reaction energies (gas phase, 298.15 K, from a machine-learned potential, ±0.03 eV)

reaction	ΔH (eV)
CCc1ccc(NC(C)=O)nn1 + ClCl -> CCc1cc(Cl)c(NC(C)=O)nn1 + Cl	-1.056
CCc1ccc(NC(C)=O)nn1 + O[N+](=O)[O-] -> CCc1cc([N+](=O)[O-])c(NC(C)=O)nn1 + O	-0.909
CCc1ccc(OC)nn1 + ClCl -> CCc1cc(Cl)c(OC)nn1 + Cl	-1.181
CCc1ccc(OC)nn1 + C -> CC + COc1ccc(C)nn1	0.108
CCc1ccc(S(C)(=O)=O)nn1 + ClCl -> CCc1cc(Cl)c(S(C)(=O)=O)nn1 + Cl	-1.081
CCc1ccc(S(C)(=O)=O)nn1 + ClCl -> CCc1nnc(S(C)(=O)=O)cc1Cl + Cl	-1.213
CN(C)c1ccc(Br)nn1 + Cl -> CN(C)c1ccc(Cl)nn1 + Br	0.033
CN(C)c1ccc(Br)nn1 + ClCl -> CN(C)c1cc(Cl)c(Br)nn1 + Cl	-1.174
CN(C)c1ccc(C(N)=O)nn1 + C -> Cc1ccc(N(C)C)nn1 + NC=O	0.536
CN(C)c1ccc(C(N)=O)nn1 + ClCl -> CN(C)c1cc(Cl)c(C(N)=O)nn1 + Cl	-1.013
CN(C)c1ccc(C2CC2)nn1 + O[N+](=O)[O-] -> CN(C)c1nnc(C2CC2)cc1[N+](=O)[O-] + O	-0.955
CN(C)c1ccc(C2CC2)nn1 + ClCl -> CN(C)c1ccc(C2CC2Cl)nn1 + Cl	-1.245
CN(C)c1ccc(CN)nn1 + C -> CN + Cc1ccc(N(C)C)nn1	0.195
CN(C)c1ccc(CN)nn1 + O[N+](=O)[O-] -> CN(C)c1cc([N+](=O)[O-])c(CN)nn1 + O	-1.121
CN(C)c1ccc(CO)nn1 + O[N+](=O)[O-] -> CN(C)c1cc([N+](=O)[O-])c(CO)nn1 + O	-1.106
CN(C)c1ccc(CO)nn1 + C -> CO + Cc1ccc(N(C)C)nn1	0.282
CN(C)c1ccc(Cc2ccccc2)nn1 + ClCl -> CN(C)c1ccc(Cc2ccc(Cl)cc2)nn1 + Cl	-1.280
CN(C)c1ccc(Cc2ccccc2)nn1 + ClCl -> CN(CCl)c1ccc(Cc2ccccc2)nn1 + Cl	-1.406
CN(C)c1ccc(Cl)nn1 + ClCl -> CN(CCl)c1ccc(Cl)nn1 + Cl	-1.378
CN(C)c1ccc(Cl)nn1 + O[N+](=O)[O-] -> CN(C)c1nnc(Cl)cc1[N+](=O)[O-] + O	-0.914
CN(C)c1ccc(F)nn1 + ClCl -> CN(C)c1nnc(F)cc1Cl + Cl	-1.097
CN(C)c1ccc(F)nn1 + O[N+](=O)[O-] -> CN(C)c1nnc(F)cc1[N+](=O)[O-] + O	-0.900
CN(C)c1ccc(N(C)C)nn1 + ClCl -> CN(C)c1cc(Cl)c(N(C)C)nn1 + Cl	-1.185
CN(C)c1ccc(N(C)C)nn1 + ClCl -> CN(C)c1ccc(N(C)CCl)nn1 + Cl	-1.450